## Tautomeric equilibria (calculated, gas phase, 298.15 K, machine-learned potential, ±0.5 kcal/mol)

tautomer A	tautomer B	ΔH (A to B) (kcal/mol)	ΔG (A to B) (kcal/mol)
CC(=O)OCC(=O)OCCO	C=C(O)OCC(=O)OCCO	28.9	28.9
CC(=O)OCC(=O)OCCO	CC(=O)OC=C(O)OCCO	28.1	27.8
CC(=O)OCC(=O)OCCO	C=C(O)OC=C(O)OCCO	55.5	55.1
CC(=O)OCC(=O)OCCc1ccccc1	C=C(O)OC=C(O)OCCc1ccccc1	54.7	54.3
CC(=O)OCC(=O)OCCc1ccccc1	C=C(O)OCC(=O)OCCc1ccccc1	27.8	28.0
CC(=O)OCC(=O)OCCc1ccccc1	CC(=O)OC=C(O)OCCc1ccccc1	27.6	26.9
CC(=O)OCC(=O)OCCl	C=C(O)OCC(=O)OCCl	27.1	27.6
CC(=O)OCC(=O)OCCl	CC(=O)OC=C(O)OCCl	22.4	23.0
CC(=O)OCC(=O)OCCl	C=C(O)OC=C(O)OCCl	51.9	52.8
CC(=O)OCC(=O)OCF	CC(=O)OC=C(O)OCF	24.4	24.7
CC(=O)OCC(=O)OCF	C=C(O)OCC(=O)OCF	27.8	28.0
CC(=O)OCC(=O)OCF	C=C(O)OC=C(O)OCF	53.3	53.5